Electron affinities of radicals, computed (isolated molecules, 298.15 K, machine-learned potential, ±0.4 kcal/mol):

radical,anion,electron affinity (kcal/mol)
[C]#CC=C,[C-]#CC=C,71.1